## Calculated conformers of NNc1ccc(NC(=O)[C@H]2CCCc3cccnc32)cc1 (isolated molecules, atoms numbered as in the SMILES, hydrogens last, from a machine-learned potential, ±0.004 eV)

conformer: shape | ΔE (eV)
1: H22-N1-N2-C3 -33°; N1-N2-C3-C4 158°; C5-C6-N7-C8 -172°; C6-N7-C8-O9 -2°; N7-C8-C10-C11 -178°; hydrogen bond N7-H···N18 2.03 Å | 0.000
2: H22-N1-N2-C3 -32°; N1-N2-C3-C4 156°; C5-C6-N7-C8 9°; C6-N7-C8-O9 -3°; N7-C8-C10-C11 -178°; hydrogen bond N7-H···N18 2.03 Å | 0.004
3: H22-N1-N2-C3 -86°; N1-N2-C3-C4 -155°; C5-C6-N7-C8 14°; C6-N7-C8-O9 -4°; N7-C8-C10-C11 -178°; hydrogen bond N7-H···N18 2.03 Å | 0.006
4: H22-N1-N2-C3 -90°; N1-N2-C3-C4 -24°; C5-C6-N7-C8 12°; C6-N7-C8-O9 -5°; N7-C8-C10-C11 -178°; hydrogen bond N7-H···N18 2.03 Å | 0.064
5: H22-N1-N2-C3 32°; N1-N2-C3-C4 -154°; C5-C6-N7-C8 9°; C6-N7-C8-O9 -3°; N7-C8-C10-C11 -177°; hydrogen bond N7-H···N18 1.92 Å | 0.081